## Calculated effects of one substituent (gas phase, 298.15 K, ±2 kJ/mol)

### Bond dissociation enthalpy

| substituent | molecule | product | bond dissociation enthalpy (kJ/mol) |
| --- | --- | --- | --- |
| ethynyl | C#CCS(=O)(=O)NCc1ccccc1 | C#C[CH2] + O=[S](=O)NCc1ccccc1 | 257.4 |
| formyl | O=CCS(=O)(=O)NCc1ccccc1 | [CH2]C=O + O=[S](=O)NCc1ccccc1 | 275.9 |
| nitro | O=[N+]([O-])CS(=O)(=O)NCc1ccccc1 | [CH2][N+](=O)[O-] + O=[S](=O)NCc1ccccc1 | 287.8 |
| mercapto | O=S(=O)(CS)NCc1ccccc1 | O=[S](=O)NCc1ccccc1 + [CH2]S | 288.2 |
| chloro | O=S(=O)(CCl)NCc1ccccc1 | O=[S](=O)NCc1ccccc1 + [CH2]Cl | 289.2 |
| methoxy | COCS(=O)(=O)NCc1ccccc1 | [CH2]OC + O=[S](=O)NCc1ccccc1 | 290.2 |
| bromo | O=S(=O)(CBr)NCc1ccccc1 | O=[S](=O)NCc1ccccc1 + [CH2]Br | 295.9 |
| trifluoromethyl | O=S(=O)(CC(F)(F)F)NCc1ccccc1 | O=[S](=O)NCc1ccccc1 + [CH2]C(F)(F)F | 299.6 |
| carbamoyl | NC(=O)CS(=O)(=O)NCc1ccccc1 | [CH2]C(N)=O + O=[S](=O)NCc1ccccc1 | 300.0 |
| isopropyl | CC(C)CS(=O)(=O)NCc1ccccc1 | [CH2]C(C)C + O=[S](=O)NCc1ccccc1 | 316.3 |
| ethyl | CCCS(=O)(=O)NCc1ccccc1 | [CH2]CC + O=[S](=O)NCc1ccccc1 | 317.8 |
| hydroxymethyl | O=S(=O)(CCO)NCc1ccccc1 | O=[S](=O)NCc1ccccc1 + [CH2]CO | 323.7 |

### Deprotonation enthalpy

| substituent | molecule | product | deprotonation enthalpy (kJ/mol) |
| --- | --- | --- | --- |
| carboxy | O=C(O)CC(=O)OO | O=C(O)CC(=O)O[O-] | 1404.0 |
| cyano | N#CCC(=O)OO | N#CCC(=O)O[O-] | 1415.0 |
| methylsulfonyl | CS(=O)(=O)CC(=O)OO | CS(=O)(=O)CC(=O)O[O-] | 1422.0 |
| methylsulfinyl | CS(=O)CC(=O)OO | CS(=O)CC(=O)O[O-] | 1434.5 |
| ethynyl | C#CCC(=O)OO | C#CCC(=O)O[O-] | 1455.9 |
| fluoromethyl | O=C(CCF)OO | O=C(CCF)O[O-] | 1460.3 |
| phenyl | O=C(Cc1ccccc1)OO | O=C(Cc1ccccc1)O[O-] | 1462.5 |
| methylthio | CSCC(=O)OO | CSCC(=O)O[O-] | 1463.7 |
| 2-oxopropyl | CC(=O)CCC(=O)OO | CC(=O)CCC(=O)O[O-] | 1468.0 |
| silyl | O=C(C[SiH3])OO | O=C(C[SiH3])O[O-] | 1470.1 |
| ethyl | CCCC(=O)OO | CCCC(=O)O[O-] | 1484.7 |
| methyl | CCC(=O)OO | CCC(=O)O[O-] | 1484.7 |

### Proton affinity

| substituent | molecule | product | proton affinity (kJ/mol) |
| --- | --- | --- | --- |
| 4-nitrophenyl | O=C(Cc1ccc([N+](=O)[O-])cc1)OP(=O)(O)O | O=C(Cc1ccc([N+](=O)[O-])cc1)OP(O)(O)=[OH+] | 832.9 |
| 4-(trifluoromethyl)phenyl | O=C(Cc1ccc(C(F)(F)F)cc1)OP(=O)(O)O | O=C(Cc1ccc(C(F)(F)F)cc1)OP(O)(O)=[OH+] | 841.5 |
| 4-chlorophenyl | O=C(Cc1ccc(Cl)cc1)OP(=O)(O)O | O=C(Cc1ccc(Cl)cc1)OP(O)(O)=[OH+] | 846.5 |
| ethyl | CCCC(=O)OP(=O)(O)O | CCCC(=O)OP(O)(O)=[OH+] | 848.2 |
| chloromethyl | O=C(CCCl)OP(=O)(O)O | O=C(CCCl)OP(O)(O)=[OH+] | 851.3 |
| tert-butyl | CC(C)(C)CC(=O)OP(=O)(O)O | CC(C)(C)CC(=O)OP(O)(O)=[OH+] | 854.9 |
| phenoxy | O=C(COc1ccccc1)OP(=O)(O)O | O=C(COc1ccccc1)OP(O)(O)=[OH+] | 862.9 |
| formyl | O=CCC(=O)OP(=O)(O)O | O=CCC(=O)OP(O)(O)=[OH+] | 863.2 |
| acetoxy | CC(=O)OCC(=O)OP(=O)(O)O | CC(=O)OCC(=O)OP(O)(O)=[OH+] | 865.5 |
| hydroxymethyl | O=C(CCO)OP(=O)(O)O | O=C(CCO)OP(O)(O)=[OH+] | 874.5 |
| methoxycarbonyl | COC(=O)CC(=O)OP(=O)(O)O | COC(=O)CC(=O)OP(O)(O)=[OH+] | 878.4 |
| acetyl | CC(=O)CC(=O)OP(=O)(O)O | CC(=O)CC(=O)OP(O)(O)=[OH+] | 884.9 |